Geometry (computed, gas phase, Å, at the energy minimum):

23
C7H14BrN
H 0.8296 -2.9952 -0.2563
C 0.6494 1.2695 1.5069
H -0.4307 3.5267 0.8908
C 0.0110 3.0418 0.0230
C -1.6181 -2.0099 -1.0406
H -2.2588 -1.2787 -1.5313
N 0.1075 1.6129 0.2710
H 0.7154 -0.8730 -1.9484
H -1.1566 -2.6284 -1.8123
H 1.1077 -1.9164 1.1042
H -0.6296 3.2136 -0.8381
H 0.1804 1.8082 2.3211
C 0.2842 -0.4250 -1.0594
H 1.1364 1.4259 -1.5734
H -0.2692 -3.0266 1.1235
H 0.6732 0.2023 1.6711
C 0.3323 -2.3742 0.4905
H -2.2418 -2.6551 -0.4222
C 0.5469 0.8672 -0.8536
H -1.0404 -0.7190 0.5643
H 0.9953 3.4835 -0.1612
C -0.5446 -1.3261 -0.1960
Br 2.6203 1.7761 1.7263

Structure: CC(C)/C=C\N(C)CBr

26
C8H14F3N
H 0.6320 3.5893 -0.2919
H -0.8100 -3.3916 -0.4712
C 0.1206 -0.3073 -1.1738
C -2.4823 -2.1219 -0.6636
H 2.7685 0.6790 0.7958
F -2.8651 -0.9728 -1.2226
H 0.3752 3.4706 1.4495
H 0.7262 1.5661 -1.7010
H 2.5068 2.1779 1.7002
C 0.5412 0.9247 -0.8453
C 0.1923 2.9747 0.4959
F -2.7543 -2.0379 0.6450
H -0.8828 2.9318 0.3281
C 0.8090 1.5770 0.4832
H 0.3446 1.0056 1.2845
H 2.8046 2.2277 -0.0395
H -0.0415 -0.5070 -2.2266
C -1.0147 -2.4177 -0.9168
H -0.5643 -0.9630 1.6321
C 2.3110 1.6673 0.7563
H 0.2080 -2.5211 1.3329
H -0.8965 -2.5028 -1.9970
H 1.1551 -1.0375 1.1965
N -0.1104 -1.4373 -0.3985
F -3.2505 -3.0952 -1.1700
C 0.1772 -1.4787 1.0177

Structure: CC(C)/C=C\N(C)CC(F)(F)F

26
C8H15F2N
C -1.2742 2.9371 0.4338
C 0.2958 -0.8230 -0.0139
C 1.9914 -2.5935 -0.4856
H -3.0534 0.7680 -1.3335
H 2.5862 -2.2043 2.1566
C 0.1586 0.3934 -0.5596
H -0.1717 2.8356 -1.3658
H 1.2394 -3.3781 -0.3841
F -1.2114 4.2951 0.4105
H 2.3834 -0.6176 0.2376
H -0.5704 -1.4578 0.1388
F -2.5033 2.6016 0.9108
C -2.2360 0.2188 -0.8731
H 1.0355 1.0199 -0.6924
H -1.9240 2.7603 -1.5760
H -2.4831 0.0467 0.1798
C 1.6222 -1.7900 1.8604
C -1.0913 2.4023 -0.9702
H 2.9541 -3.0116 -0.1891
H 0.8608 -2.5503 2.0453
H -0.5316 2.5680 1.1410
C 1.6252 -1.3925 0.3858
H 2.0439 -2.3119 -1.5362
N -1.0094 0.9648 -1.0501
H -2.1389 -0.7469 -1.3679
H 1.4021 -0.9342 2.4974

Structure: CC(C)/C=C/N(C)CC(F)F

26
C8H15F2N
H 0.3470 0.9700 0.7962
C -2.2827 -1.1824 -1.5699
H 2.9776 -0.4244 1.4793
C 0.7302 0.4547 2.8291
H 1.2697 -0.2989 3.4055
H -1.9337 -1.9558 -2.2662
H 1.1171 1.4340 3.1115
H -0.8658 2.1207 -0.7732
H 2.7807 1.3140 1.2504
H -2.9756 -1.6329 -0.8638
H -0.2808 -0.1664 -2.7161
H -0.9084 -2.4745 0.0029
C 0.3708 -1.1449 0.9792
N -1.1807 -0.5702 -0.8423
H -0.3211 0.4034 3.1074
H 2.5576 0.2071 -0.1083
H 0.7438 -1.9736 1.5714
H -2.8158 -0.4227 -2.1330
C -0.5573 -1.4492 0.0629
F 0.1822 2.3772 -2.4533
C -0.3078 0.2207 -1.6901
C 2.3930 0.3372 0.9610
C 0.9156 0.2077 1.3321
H 0.7055 0.1987 -1.2994
C -0.7402 1.6642 -1.7535
F -1.9207 1.7867 -2.4198

Structure: CC(C)/C=C\N(C)CC(F)F

30
C10H19N
H 0.5017 -2.5337 2.8230
H -1.6308 2.4068 -1.1878
H 2.8968 1.9109 -0.2980
C 0.9836 2.9892 0.0265
C -1.4453 1.6575 -1.9646
H -2.3962 1.3857 -2.4183
H 1.0442 -0.3190 -0.9300
H -0.1787 -3.7884 0.0814
H 1.4320 -3.2952 0.6147
C -1.6172 -0.3888 -0.7333
H -2.6513 -0.2932 -1.0429
C 2.1256 2.1002 0.4353
C -0.1013 -1.7779 0.8792
H 1.0010 3.3925 -0.9760
C 0.5211 -2.9521 0.1214
H -2.2521 -1.8720 0.5094
C 0.5853 0.6594 -1.0623
H 0.2045 1.1893 1.0367
H 0.6305 -0.9716 0.9144
H -0.8167 2.1083 -2.7316
C 0.7710 1.5090 0.1718
N -0.7948 0.4635 -1.4573
H -1.1327 -2.9926 2.3432
H -0.8078 -1.3470 2.8872
H 2.4725 2.1518 1.4554
C -0.4001 -2.1837 2.3206
H 0.5568 3.6427 0.7718
H 0.7644 -2.6767 -0.9045
H 1.1030 1.1406 -1.8973
C -1.3692 -1.3157 0.2119

Structure: CC(C)/C=C\N(C)CC1CC1

28
C9H17NO
C 1.2102 -2.7196 1.4632
H 2.4004 -1.3473 0.3269
C 0.3916 -1.1607 -0.3016
H 0.3454 -3.3718 1.3266
H 1.4562 0.6447 -0.3812
H 0.9707 -2.0070 2.2512
C -0.9773 2.5100 0.8224
C 0.5039 0.1516 -0.5515
H 2.7687 -3.6434 -0.5818
C -1.5991 3.7580 1.2568
C 1.5441 -2.0065 0.1546
H -1.5861 4.0287 2.3041
H -1.6754 4.5790 0.5540
C -1.7923 0.4338 -1.2397
H -1.7390 -0.4189 -1.9152
H 2.2129 -2.5332 -1.8439
H -0.5309 1.8674 1.5747
H -2.4438 1.1889 -1.6728
H 0.5948 2.7061 -0.6002
C 1.9325 -3.0271 -0.9147
O -2.4015 2.6194 0.9359
H 1.0913 -3.6900 -1.1266
N -0.4685 0.9959 -1.0750
H -2.2325 0.1028 -0.2922
C -0.4400 2.3571 -0.5747
H -1.0279 2.9903 -1.2417
H -0.5534 -1.6707 -0.4535
H 2.0447 -3.3378 1.7960

Structure: CC(C)/C=C/N(C)C[C@H]1CO1